Torsional energies of CP(C)[C@@](C)(O)C#N, calculated (isolated molecules, the rest relaxed at each angle, atoms numbered as in the SMILES, hydrogens last, machine-learned potential, ±0.4 kJ/mol)

| C1-P2-C4-C5 angle (degrees) | energy (kJ/mol) |
| --- | --- |
| -150 | 13 |
| -120 | 19 |
| -90 | 6 |
| -60 | 6 |
| -30 | 22 |
| 0 | 29 |
| 30 | 16 |
| 60 | 12 |
| 90 | 21 |
| 120 | 22 |
| 150 | 6 |
| 180 | 0 |